# Calculated bond lengths and angles (isolated molecules, atoms numbered as in the SMILES, hydrogens last)

## OB(O)/C=C\C=N\B(O)O

bond	length (Å)
O1-B2	1.367
B2-O3	1.347
B2-C4	1.579
C4=C5	1.350
C5-C6	1.466
C6=N7	1.281
N7-B8	1.467
B8-O9	1.359
B8-O10	1.359
O1-H11	0.960
O3-H12	0.989
C4-H13	1.086
C5-H14	1.084
C6-H15	1.093
O9-H16	0.959
O10-H17	0.959

angle	value (degrees)
O1-B2-O3	120.4
O1-B2-C4	114.2
O3-B2-C4	125.3
B2-C4-C5	131.6
C4-C5-C6	128.7
C5-C6-N7	125.6
C6-N7-B8	118.9
N7-B8-O9	120.5
N7-B8-O10	119.8
O9-B8-O10	119.7

## C#Cn1nc(CN)cc1S(=O)(=O)Nc1cc(Cl)cc([C@H](C)CN)c1

bond	length (Å)
C1#C2	1.203
C2-N3	1.348
N3:N4	1.364
N4:C5	1.323
C5-C6	1.506
C6-N7	1.448
C5:C8	1.420
C8:C9	1.367
C9-S10	1.753
S10=O11	1.421
S10=O12	1.420
S10-N13	1.647
N13-C14	1.428
C14:C15	1.391
C15:C16	1.385
C16-Cl17	1.729
C16:C18	1.391
C18:C19	1.393
C19-C20	1.509
C20-C21	1.526
C20-C22	1.538
C22-N23	1.458
C19:C24	1.395
C9:N3	1.372
C24:C14	1.390
C1-H25	1.062
C6-H26	1.091
C6-H27	1.092
N7-H28	1.011
N7-H29	1.015
C8-H30	1.075
N13-H31	1.014
C15-H32	1.079
C18-H33	1.081
C20-H34	1.094
C21-H35	1.090
C21-H36	1.090
C21-H37	1.089
C22-H38	1.091
C22-H39	1.093
N23-H40	1.012
N23-H41	1.014
C24-H42	1.083

angle	value (degrees)
C1-C2-N3	177.8
C2-N3-N4	120.6
C2-N3-C9	127.9
N4-N3-C9	111.4
N3-N4-C5	105.2
N4-C5-C6	120.8
N4-C5-C8	111.5
C6-C5-C8	127.7
C5-C6-N7	116.1
C5-C8-C9	105.0
C8-C9-S10	129.2
C8-C9-N3	107.0
S10-C9-N3	123.5
C9-S10-O11	109.6

## OC[C@H]1CCC=C[C@H]1S

bond	length (Å)
O1-C2	1.424
C2-C3	1.512
C3-C4	1.523
C4-C5	1.523
C5-C6	1.500
C6=C7	1.335
C7-C8	1.499
C8-S9	1.833
C8-C3	1.531
O1-H10	0.958
C2-H11	1.094
C2-H12	1.094
C3-H13	1.096
C4-H14	1.093
C4-H15	1.091
C5-H16	1.092
C5-H17	1.095
C6-H18	1.083
C7-H19	1.083
C8-H20	1.088
S9-H21	1.339

angle	value (degrees)
O1-C2-C3	108.5
C2-C3-C4	111.0
C2-C3-C8	113.1
C4-C3-C8	110.3
C3-C4-C5	110.5
C4-C5-C6	111.6
C5-C6-C7	123.6
C6-C7-C8	123.3
C7-C8-S9	106.6
C7-C8-C3	111.2
S9-C8-C3	114.3

## CS(=O)(=O)[C@H]1CC[C@H](C(N)=O)[C@@H](CO)C1

bond	length (Å)
C1-S2	1.767
S2=O3	1.436
S2=O4	1.436
S2-C5	1.788
C5-C6	1.524
C6-C7	1.525
C7-C8	1.524
C8-C9	1.519
C9-N10	1.361
C9=O11	1.218
C8-C12	1.537
C12-C13	1.525
C13-O14	1.426
C12-C15	1.527
C15-C5	1.528
C1-H16	1.087
C1-H17	1.085
C1-H18	1.088
C5-H19	1.094
C6-H20	1.092
C6-H21	1.091
C7-H22	1.090
C7-H23	1.091
C8-H24	1.093
N10-H25	1.005
N10-H26	1.006
C12-H27	1.096
C13-H28	1.093
C13-H29	1.088
O14-H30	0.959
C15-H31	1.091
C15-H32	1.095

angle	value (degrees)
C1-S2-O3	108.0
C1-S2-O4	107.5
C1-S2-C5	104.8
O3-S2-O4	119.7
O3-S2-C5	108.2
O4-S2-C5	107.6
S2-C5-C6	112.4
S2-C5-C15	107.2
C6-C5-C15	111.5
C5-C6-C7	110.4
C6-C7-C8	111.3
C7-C8-C9	110.4
C7-C8-C12	110.4
C9-C8-C12	110.2